Bond dissociation enthalpy by substituent (calculated, gas phase, 298.15 K, ±2 kJ/mol):

| substituent | molecule | product | bond dissociation enthalpy (kJ/mol) |
| --- | --- | --- | --- |
| H | C=CC(F)OC(C)=O | [CH]=CC(F)OC(C)=O + [H] | 468 |
| propynyl | C=CC(F)OC(=O)CC#CC | [CH]=CC(F)OC(=O)CC#CC + [H] | 468 |
| 4-pyridyl | C=CC(F)OC(=O)Cc1ccncc1 | [CH]=CC(F)OC(=O)Cc1ccncc1 + [H] | 468 |
| aminomethyl | C=CC(F)OC(=O)CCN | [CH]=CC(F)OC(=O)CCN + [H] | 468 |
| fluoro | C=CC(F)OC(=O)CF | [CH]=CC(F)OC(=O)CF + [H] | 469 |
| difluoromethyl | C=CC(F)OC(=O)CC(F)F | [CH]=CC(F)OC(=O)CC(F)F + [H] | 471 |

| substituent | molecule | product | bond dissociation enthalpy (kJ/mol) |
| --- | --- | --- | --- |
| methyl | Cc1ccc(CCO)cc1 | Cc1[c]cc(CCO)cc1 + [H] | 471 |
| fluoromethyl | OCCc1ccc(CF)cc1 | OCCc1c[c]c(CF)cc1 + [H] | 471 |
| methoxy | COc1ccc(CCO)cc1 | COc1[c]cc(CCO)cc1 + [H] | 471 |
| allyl | C=CCc1ccc(CCO)cc1 | C=CCc1[c]cc(CCO)cc1 + [H] | 471 |
| hydroxy | OCCc1ccc(O)cc1 | OCCc1c[c]c(O)cc1 + [H] | 474 |
| propynyl | CC#Cc1ccc(CCO)cc1 | CC#Cc1[c]cc(CCO)cc1 + [H] | 476 |
| cyano | N#Cc1ccc(CCO)cc1 | N#Cc1[c]cc(CCO)cc1 + [H] | 479 |
| nitro | O=[N+]([O-])c1ccc(CCO)cc1 | O=[N+]([O-])c1[c]cc(CCO)cc1 + [H] | 483 |

| substituent | molecule | product | bond dissociation enthalpy (kJ/mol) |
| --- | --- | --- | --- |
| methyl | CC(=O)Cc1cccc(C)c1 | CC(=O)Cc1c[c]cc(C)c1 + [H] | 471 |
| H | (2-oxopropyl)benzene (CC(=O)Cc1ccccc1) | CC(=O)Cc1c[c]ccc1 + [H] | 471 |
| acetamido | CC(=O)Cc1cccc(NC(C)=O)c1 | CC(=O)Cc1c[c]cc(NC(C)=O)c1 + [H] | 471 |
| mercapto | CC(=O)Cc1cccc(S)c1 | CC(=O)Cc1c[c]cc(S)c1 + [H] | 472 |
| chloromethyl | CC(=O)Cc1cccc(CCl)c1 | CC(=O)Cc1c[c]cc(CCl)c1 + [H] | 473 |
| trifluoromethoxy | CC(=O)Cc1cccc(OC(F)(F)F)c1 | CC(=O)Cc1c[c]cc(OC(F)(F)F)c1 + [H] | 473 |